Tautomers (calculated, gas phase, 298.15 K, ±1.5 to 4 kJ/mol):

tautomer A                             tautomer B                             ΔH (A to B) (kJ/mol)  ΔG (A to B) (kJ/mol)
O=CC1=NC(=C(O)O)N=C1                   O=Cc1c[nH]c(C(=O)O)n1                  -92                   -93
O=C(O)C1=NC(=CO)C=N1                   O=Cc1c[nH]c(C(=O)O)n1                  -79                   -80
O=Cc1cnc(C(=O)O)[nH]1                  O=Cc1c[nH]c(C(=O)O)n1                  2                     2
O=CC1C=NC(C(=O)O)=N1                   O=Cc1c[nH]c(C(=O)O)n1                  -125                  -122
C=C(O)c1coc(C(=O)OC)n1                 COC(=O)c1nc(C(C)=O)co1                 -45                   -48
C=C(O)Oc1csc(N(C)C)n1                  CC(=O)Oc1csc(N(C)C)n1                  -98                   -102
OC(=NCc1cc2c(nn1)CCC2)Nc1ccc2ncccc2c1  O=C(NCc1cc2c(nn1)CCC2)Nc1ccc2ncccc2c1  -48                   -50
OC(=Nc1ccc2ncccc2c1)NCc1cc2c(nn1)CCC2  O=C(NCc1cc2c(nn1)CCC2)Nc1ccc2ncccc2c1  -57                   -56
OC(O)=COc1nnsc1Cl                      O=C(O)COc1nnsc1Cl                      -103                  -104
C=C(O)C(CF)CCN(C)C                     CC(=O)C(CF)CCN(C)C                     -49                   -53
CC(O)=C(CF)CCN(C)C                     CC(=O)C(CF)CCN(C)C                     -29                   -30
O=C(CBr)C(O)=C[SiH3]                   O=C(C[SiH3])C(=O)CBr                   -17                   -18
OC(=C[SiH3])C(O)=CBr                   O=C(C[SiH3])C(=O)CBr                   -53                   -56
O=C(C[SiH3])C(O)=CBr                   O=C(C[SiH3])C(=O)CBr                   -15                   -18
COC=C(O)C=CC(O)c1ccc(C)cc1             COCC(=O)C=CC(O)c1ccc(C)cc1             -18                   -18
CC(CC1CC1)=C(O)O                       CC(CC1CC1)C(=O)O                       -108                  -107
OC=C1CCC(F)C1                          O=CC1CCC(F)C1                          -33                   -33
CC(C)C1CC(CN)=C(O)O1                   CC(C)C1CC(CN)C(=O)O1                   -91                   -91
COC(O)=C1CC(F)CO1                      COC(=O)C1CC(F)CO1                      -103                  -102